# Bond dissociation enthalpy by substituent, calculated (gas phase, 298.15 K, from a machine-learned potential, ±2 kJ/mol)

substituent: molecule, product, bond dissociation enthalpy (kJ/mol)
- methylthio: CSC(C)(C)CCc1ccccc1, CS[C](C)C + [CH2]Cc1ccccc1, 345.8
- nitro: CC(C)(CCc1ccccc1)[N+](=O)[O-], C[C](C)[N+](=O)[O-] + [CH2]Cc1ccccc1, 352.7
- cyclopropyl: CC(C)(CCc1ccccc1)C1CC1, C[C](C)C1CC1 + [CH2]Cc1ccccc1, 353.7
- H: CC(C)CCc1ccccc1, C[CH]C + [CH2]Cc1ccccc1, 368.1
- acetoxy: CC(=O)OC(C)(C)CCc1ccccc1, C[C](C)OC(C)=O + [CH2]Cc1ccccc1, 373.9

- methylthio: CSCC(N=O)c1ccccc1, CSC[CH]c1ccccc1 + [N]=O, 111.3
- H: CC(N=O)c1ccccc1, C[CH]c1ccccc1 + [N]=O, 116.8
- fluoromethyl: O=NC(CCF)c1ccccc1, [N]=O + FCC[CH]c1ccccc1, 119.2
- carboxymethyl: O=NC(CCC(=O)O)c1ccccc1, [N]=O + O=C(O)CC[CH]c1ccccc1, 119.3
- phenyl: O=NC(Cc1ccccc1)c1ccccc1, [N]=O + [CH](Cc1ccccc1)c1ccccc1, 123.6

- 4-pyridyl: N#CC(N)(CC1CC1)c1ccncc1, N#C[C](CC1CC1)c1ccncc1 + [NH2], 292.4
- H: N#CC(N)CC1CC1, N#C[CH]CC1CC1 + [NH2], 328.0
- chloromethyl: N#CC(N)(CCl)CC1CC1, N#C[C](CCl)CC1CC1 + [NH2], 328.7
- 2-hydroxyethyl: N#CC(N)(CCO)CC1CC1, N#C[C](CCO)CC1CC1 + [NH2], 330.5
- acetoxy: CC(=O)OC(N)(C#N)CC1CC1, CC(=O)O[C](C#N)CC1CC1 + [NH2], 352.9